Geometry, calculated (isolated molecules, Å, at the energy minimum)

23
C5H12N4OS
H 0.5520 -3.4354 2.8758
N 0.7649 0.5310 -1.6359
N -0.2645 1.4287 -1.3077
H -0.6839 -0.1218 0.2779
O -1.5274 -0.9802 2.1756
C -1.0587 1.7009 -2.4973
N 0.3093 -1.6865 1.1015
H -0.4660 2.1841 -3.2841
S 2.4983 -1.3319 -0.8691
H -0.2169 -2.4001 4.0975
H 1.1754 -2.1992 1.0032
H 1.5590 0.8834 -2.1576
N 0.1586 -0.6741 0.1883
H 0.8656 2.4008 0.1530
C 0.2918 2.6501 -0.7365
C -0.5840 -1.7544 2.1158
C 1.0817 -0.4570 -0.7459
H 0.9428 3.1714 -1.4504
C -0.3320 -2.8485 3.1135
H -1.8794 2.3600 -2.2229
H -0.5245 3.3122 -0.4571
H -1.4597 0.7665 -2.8778
H -1.2024 -3.4998 3.1402

Structure: CC(=O)NNC(=S)NN(C)C

19
C4H6F3N3O2S
F 2.4065 -1.2300 -1.6447
H -2.1924 3.3784 1.1076
N -0.2111 -0.2025 -0.0158
H 0.6843 0.2694 -0.0045
S -1.8770 -2.2181 0.4140
C -0.9964 1.9829 0.0649
H -3.1271 2.3519 -0.0005
N -1.2812 0.6569 -0.0718
N 0.7514 -2.2816 0.1747
C -0.4020 -1.4945 0.2047
C 2.8485 -1.7087 -0.4918
H -2.0934 3.6527 -0.6281
O 1.9274 -1.5539 0.5125
O 0.1601 2.3658 0.0942
C -2.1909 2.8872 0.1371
F 3.9113 -1.0280 -0.1172
H -2.1686 0.2104 0.1198
H 0.6718 -3.0612 0.8149
F 3.1787 -2.9770 -0.6699

Structure: CC(=O)NNC(=S)NOC(F)(F)F